Conformers, calculated (gas phase, atoms numbered as in the SMILES, hydrogens last, machine-learned potential, ±0.1 kcal/mol)

N/C=C\CC=O

| conformer | shape | ΔE (kcal/mol) |
| --- | --- | --- |
| 1 | H7-N1-C2-C3 -164°; C2-C3-C4-C5 70°; C3-C4-C5-O6 -97°; hydrogen bond N1-H···O6 2.14 Å | 0.00 |
| 2 | H7-N1-C2-C3 159°; C2-C3-C4-C5 68°; C3-C4-C5-O6 -100°; hydrogen bond N1-H···O6 2.25 Å | 1.10 |
| 3 | H7-N1-C2-C3 169°; C2-C3-C4-C5 -67°; C3-C4-C5-O6 22°; hydrogen bond N1-H···O6 2.18 Å | 2.18 |
| 4 | H7-N1-C2-C3 -152°; C2-C3-C4-C5 -92°; C3-C4-C5-O6 -126° | 2.70 |
| 5 | H7-N1-C2-C3 155°; C2-C3-C4-C5 -179°; C3-C4-C5-O6 0° | 2.86 |

13
N/C=C\CC=O conformer 1, 0.00 kcal/mol
N 1.3451 0.2003 -1.1877
C 1.3443 -0.4374 0.0362
C 0.4131 -0.2799 0.9917
C -0.7904 0.6063 0.7866
C -1.6700 -0.0829 -0.2177
O -1.6643 0.1772 -1.4019
H 1.9488 -0.1997 -1.8826
H 0.4450 0.4713 -1.5558
H 2.2091 -1.0571 0.2297
H 0.5336 -0.8058 1.9251
H -0.5016 1.5813 0.3896
H -1.3285 0.7425 1.7230
H -2.2841 -0.9161 0.1639

13
N/C=C\CC=O conformer 2, 1.10 kcal/mol
N -0.6074 1.5896 0.5268
C 0.0184 0.6251 1.2729
C 0.2987 -0.6267 0.8699
C -0.1470 -1.1555 -0.4690
C 0.6014 -0.4195 -1.5459
O 0.1272 0.4960 -2.1811
H -1.0451 2.3560 0.9971
H -0.9317 1.3781 -0.4009
H 0.3228 0.9490 2.2588
H 0.8609 -1.2653 1.5319
H -1.2156 -0.9920 -0.6261
H 0.0629 -2.2218 -0.5410
H 1.6545 -0.7130 -1.6934

13
N/C=C\CC=O conformer 3, 2.18 kcal/mol
N 1.0855 -1.0815 1.0282
C 0.7276 0.2427 1.2643
C -0.2387 0.9035 0.6153
C -1.1069 0.2982 -0.4454
C -0.4425 -0.1043 -1.7363
O 0.7347 -0.3440 -1.8644
H 1.9415 -1.3538 1.4785
H 1.1114 -1.3128 0.0464
H 1.2515 0.7305 2.0755
H -0.4334 1.9249 0.9045
H -1.9426 0.9536 -0.6927
H -1.5622 -0.6335 -0.0775
H -1.1259 -0.2234 -2.5965

13
N/C=C\CC=O conformer 4, 2.70 kcal/mol
N -1.2919 0.2181 1.4747
C -1.1625 -0.7491 0.4833
C -0.1233 -0.9036 -0.3473
C 1.1120 -0.0520 -0.3344
C 0.9531 1.1068 -1.2903
O 1.7279 1.3704 -2.1763
H -1.8727 -0.0527 2.2490
H -0.4329 0.6406 1.7859
H -2.0300 -1.3851 0.3740
H -0.2058 -1.6544 -1.1187
H 1.9989 -0.6134 -0.6208
H 1.2898 0.3668 0.6616
H 0.0375 1.7076 -1.1407

COC(=O)[C@H](C)CNC(C)=O

| conformer | shape | ΔE (kcal/mol) |
| --- | --- | --- |
| 1 | C1-O2-C3-O4 -1°; O2-C3-C5-C6 -65°; C3-C5-C7-N8 -61°; C5-C7-N8-C9 -84°; C7-N8-C9-C10 176° | 0.00 |
| 2 | C1-O2-C3-O4 -1°; O2-C3-C5-C6 -68°; C3-C5-C7-N8 -60°; C5-C7-N8-C9 -80°; C7-N8-C9-C10 173° | 0.05 |
| 3 | C1-O2-C3-O4 0°; O2-C3-C5-C6 -66°; C3-C5-C7-N8 64°; C5-C7-N8-C9 103°; C7-N8-C9-C10 -178° | 0.15 |
| 4 | C1-O2-C3-O4 0°; O2-C3-C5-C6 -64°; C3-C5-C7-N8 64°; C5-C7-N8-C9 104°; C7-N8-C9-C10 180° | 0.18 |

C#C[C@H]1C[C@H](C)CCC1=O

| conformer | shape | ΔE (kcal/mol) |
| --- | --- | --- |
| 1 | differs in other angles | 0.00 |
| 2 | differs in other angles | 4.39 |
| 3 | differs in other angles | 4.98 |

C#C[C@H]1C[C@@H](C)CCC1=O

| conformer | shape | ΔE (kcal/mol) |
| --- | --- | --- |
| 1 | differs in other angles | 0.00 |
| 2 | differs in other angles | 1.74 |
| 3 | differs in other angles | 3.90 |